# Bond dissociation enthalpies (computed, isolated molecules, 298.15 K, some bonds left out, from a machine-learned potential, ±0.5 kcal/mol)

## CSCCCOC(C)=O

| bond | radicals formed | bond dissociation enthalpy (kcal/mol) |
| --- | --- | --- |
| C-S | methyl radical, [CH3] + CC(=O)OCCC[S] | 73.4 |
| C-S | C[S] + [CH2]CCOC(C)=O | 73.3 |
| C-C | [CH2]SC + [CH2]COC(C)=O | 83.0 |
| C-C | [CH2]CSC + [CH2]OC(C)=O | 88.8 |
| C-O | [CH2]CCSC + CC([O])=O | 89.5 |
| C-O | CSCCC[O] + acetyl radical, C[C]=O | 99.3 |
| C-C | CSCCCO[C]=O + methyl radical, [CH3] | 94.2 |
| C-H | [CH2]SCCCOC(C)=O + hydrogen atom, [H] | 93.4 |
| C-H | CS[CH]CCOC(C)=O + hydrogen atom, [H] | 92.8 |
| C-H | CSC[CH]COC(C)=O + hydrogen atom, [H] | 97.8 |
| C-H | CSCC[CH]OC(C)=O + hydrogen atom, [H] | 98.2 |
| C-H | [CH2]C(=O)OCCCSC + hydrogen atom, [H] | 98.6 |

## CC(C)CN=CCC(F)(F)F

| bond | radicals formed | bond dissociation enthalpy (kcal/mol) |
| --- | --- | --- |
| C-C | methyl radical, [CH3] + C[CH]CN=CCC(F)(F)F | 89.8 |
| C-C | isopropyl radical, C[CH]C + [CH2]N=CCC(F)(F)F | 77.4 |
| C-N | [CH2]C(C)C + [N]=CCC(F)(F)F | 78.0 |
| C-C | [CH]=NCC(C)C + [CH2]C(F)(F)F | 92.1 |
| C-C | [CH2]C=NCC(C)C + F[C](F)F | 89.0 |
| C-F | CC(C)CN=CC[C](F)F + fluorine atom, [F] | 127.6 |
| C-H | C[C](C)CN=CCC(F)(F)F + hydrogen atom, [H] | 97.7 |
| C-H | CC(C)[CH]N=CCC(F)(F)F + hydrogen atom, [H] | 86.7 |
| C-H | CC(C)CN=[C]CC(F)(F)F + hydrogen atom, [H] | 98.1 |
| C-H | CC(C)CN=C[CH]C(F)(F)F + hydrogen atom, [H] | 92.7 |